Geometry, computed (isolated molecules, Å, at the energy minimum)

14
C2H6N6
N 1.308 -1.948 -0.051
H 0.791 -2.520 -0.710
N -1.625 1.261 0.952
C 0.071 0.000 0.289
N -0.708 1.746 -1.288
N -0.353 -0.353 1.514
H -0.233 2.633 -1.189
H 2.288 -2.175 -0.130
H 1.120 -0.353 -1.344
C -0.747 1.044 -0.066
N 1.161 -0.566 -0.355
H -0.024 -1.117 2.077
N -1.402 0.407 1.907
H -1.647 1.941 -1.606

Structure: NNc1[nH]nnc1N

12
C6H3ClN2
C -0.529 1.912 -0.561
C 0.660 0.238 0.580
C -0.027 -2.071 0.073
N -1.113 -0.262 -0.970
C -0.167 -0.659 -0.114
H 0.228 -4.299 0.401
H 1.063 2.342 0.831
N -1.293 1.039 -1.192
Cl -0.826 3.569 -0.915
C 0.119 -3.254 0.253
H 1.409 -0.131 1.264
C 0.476 1.577 0.349

Structure: C#Cc1ccc(Cl)nn1

24
C8H13F2N
H -3.861 2.197 1.375
H 0.078 -2.060 0.021
H 1.615 -0.354 1.238
H -1.986 -1.132 -0.595
C -1.075 -0.541 -0.680
C 1.537 0.229 0.317
C -0.974 0.447 0.490
H 1.321 -0.153 -1.786
H -0.998 -0.128 1.423
C 2.426 -1.746 -0.988
C 0.360 1.195 0.411
C 1.323 -0.726 -0.853
H 0.469 1.849 1.276
N 0.060 -1.451 -0.791
H 2.473 0.773 0.193
H -2.989 0.879 2.333
F 2.499 -2.509 0.141
C -3.043 1.495 1.444
H 2.277 -2.418 -1.832
H -1.142 0.023 -1.615
H -2.216 2.029 -0.399
H 0.347 1.839 -0.475
F 3.628 -1.130 -1.127
C -2.132 1.392 0.478

Structure: C=C[C@@H]1CC[C@@H](C(F)F)NC1

26
C7H9BrN4O2S3
Br 0.232 6.475 -1.289
H 1.901 -2.287 -0.282
S -1.201 -0.643 1.075
C 1.453 -0.429 1.592
S -0.811 -0.301 -1.915
C 0.880 -1.912 -0.380
C -0.519 4.779 -1.184
N -0.468 -3.587 1.713
O 2.431 -0.021 1.023
S -1.997 4.379 -1.948
H -1.307 -3.230 1.264
H 1.453 0.014 -1.202
N 0.462 -2.538 1.947
C -1.266 0.449 -0.351
N -1.925 2.828 -1.389
C 0.473 -1.436 1.001
O -0.462 1.600 -0.062
C -0.825 2.724 -0.687
H 1.194 -0.097 2.613
H 1.252 -1.265 -2.393
H 0.236 -2.741 -0.670
H -2.311 0.742 -0.445
C 0.851 -0.850 -1.470
N 0.016 3.791 -0.534
H 0.291 -2.193 2.883
H -0.034 -4.251 1.089

Structure: NN[C@@]1(C=O)CCS[C@H](Oc2nsc(Br)n2)S1

18
C7H7NO3
O -0.426 2.725 -1.826
H -1.179 -1.235 3.803
H 1.654 -2.424 -0.401
H 0.282 -2.216 1.641
C 0.290 0.612 -0.978
C 1.061 -1.534 -0.245
H -2.075 0.395 2.118
N -1.203 -0.080 2.315
C -0.481 0.734 0.171
H 1.662 -0.609 -2.093
C 0.238 1.727 -1.955
C -0.476 -0.283 1.121
H -1.073 1.628 0.311
C 1.070 -0.523 -1.195
C 0.295 -1.423 0.911
O 1.020 1.519 -3.034
H 0.908 2.298 -3.592
O -1.566 -1.310 2.928

Structure: O=C(O)c1cccc(NO)c1

31
C9H18N2O2
H 1.761 -2.417 -1.066
C -0.639 -1.368 0.458
H -2.011 -1.586 -1.175
H 1.813 0.923 1.653
C 2.486 0.256 -0.915
H -3.908 1.629 0.341
H -0.691 -1.147 1.535
H 0.329 1.615 -0.640
H -2.724 -1.911 0.425
H 1.723 -2.685 0.686
H 3.074 -0.303 1.708
N 0.244 -0.454 -0.254
H -3.873 3.361 0.102
C -2.034 -1.275 -0.125
N -3.461 2.454 -0.011
H 2.319 1.324 -0.790
C 1.684 -0.582 0.078
C -2.241 2.363 -0.578
H -0.344 1.208 0.949
H 2.225 -0.021 -1.936
C -1.683 0.954 -0.691
H -1.627 0.706 -1.758
C 2.106 -2.040 -0.104
H 3.193 -2.105 -0.077
C 2.016 -0.138 1.506
O -2.550 0.044 -0.036
H 3.551 0.076 -0.765
H 1.445 -0.704 2.243
O -1.605 3.316 -0.991
C -0.284 0.896 -0.105
H -0.295 -2.391 0.334

Structure: CC(C)(C)N1CCO[C@@H](C(N)=O)C1